Proton affinities, calculated (isolated molecules, 298.15 K, machine-learned potential, ±2 kJ/mol):

CCC(C)(C)S(C)(=O)=O

ion formed	atom	proton affinity (kJ/mol)
CCC(C)(C)S(C)(=O)=[OH+]	O	834

CCC(C)(C)S(C)=O

ion formed	atom	proton affinity (kJ/mol)
CCC(C)(C)S(C)=[OH+]	O	913

CCC(C)(C)c1ccc(N)cc1

ion formed	atom	proton affinity (kJ/mol)
CCC(C)(C)c1ccc([NH3+])cc1	N	894

C#CC(C)(C)CC#N

ion formed	atom	proton affinity (kJ/mol)
C#CC(C)(C)CC#[NH+]	N	803

C#CC(C)(C)CC(C)=O

ion formed	atom	proton affinity (kJ/mol)
C#CC(C)(C)CC(C)=[OH+]	O	866

C#CC(C)(C)CCN

ion formed	atom	proton affinity (kJ/mol)
C#CC(C)(C)CC[NH3+]	N	949